**Reaction enthalpies from bond strengths, computed (isolated molecules, 298.15 K, bond dissociation enthalpies in kJ/mol, ±2 kJ/mol)**

O=[N+]([O-])c1cscc1Br + ammonia (N) -> NBr + O=[N+]([O-])c1ccsc1; broken Br-C in O=[N+]([O-])c1cscc1Br 338, N-H in ammonia (N) 449; formed Br-N in NBr 218, C-H in O=[N+]([O-])c1ccsc1 494; ΔH 787 - 712 = 75 kJ/mol

COC(=O)c1cccc(C)c1 + chloromethane (CCl) -> methyl acetate (COC(C)=O) + Cc1cccc(Cl)c1; broken C-C in COC(=O)c1cccc(C)c1 451, C-Cl in chloromethane (CCl) 350; formed C-C in methyl acetate (COC(C)=O) 395, C-Cl in Cc1cccc(Cl)c1 406; ΔH 801 - 801 = 0 kJ/mol